Heats of reaction, calculated (gas phase, 298.15 K, from a machine-learned potential, ±3 kJ/mol)

reaction: reaction enthalpy (kJ/mol), ΔG (kJ/mol)
- CCOc1cccc(CN)c1 + ClCl (chlorine) ⇌ NCc1cccc(OCCCl)c1 + Cl (hydrogen chloride): -113.5, -111.6
- CCOc1cccc(Cc2ccccc2)c1 + ClCl (chlorine) ⇌ CCOc1cc(Cc2ccccc2)ccc1Cl + Cl (hydrogen chloride): -116.7, -113.8
- CCOc1cccc(Cl)c1 + O[N+](=O)[O-] (nitric acid) ⇌ CCOc1cccc(Cl)c1[N+](=O)[O-] + O (water): -90.1, -85.3